Calculated forces (eV/Å, ±0.009) and positions (Å), distorted molecules. Atoms in the order of the SMILES, hydrogens last

[SiH3]CC[C@@H](Br)C1CC1:

Energy above the relaxed shape: 7.26 eV

21
forces, positions
Si -1.16 -4.46 1.82 -3.08 -1.15 -1.04
C -6.41 5.47 10.47 -1.70 -0.05 -1.20
C 9.16 -3.71 -9.50 -1.00 -0.09 0.17
C -3.27 -7.63 -8.75 0.49 0.93 0.15
Br -1.97 7.05 0.82 -0.12 2.51 0.22
C 2.30 0.69 7.21 1.46 0.48 0.98
C 0.69 -0.03 4.09 2.84 1.04 0.83
C -1.52 1.08 6.93 2.72 -0.40 0.78
H 1.00 0.48 -1.34 -3.94 -1.16 0.30
H -0.40 0.37 -0.60 -4.01 -1.33 -2.14
H -0.93 2.02 -0.06 -2.37 -2.68 -0.98
H -0.43 -0.38 -0.01 -1.99 1.01 -1.33
H 6.87 -2.64 -8.51 -1.21 -0.22 -1.93
H -2.19 3.07 1.08 -0.27 -1.29 -0.01
H -3.11 0.34 7.02 -1.15 -0.05 1.10
H -0.56 0.51 2.54 0.82 0.71 -1.02
H 1.72 -1.11 -1.57 0.97 0.69 2.05
H 0.65 1.55 -3.08 2.99 1.67 0.06
H -0.55 -0.27 -0.61 3.35 1.43 1.74
H 0.18 1.34 -1.68 2.89 -1.04 1.72
H -0.09 -3.76 -6.27 2.58 -0.91 0.00

Bond to hydrogen, length, relaxed length, force on H away from its neighbour:
Si1–H9 1.59 1.47 -1.67
Si1–H10 1.45 1.48 0.67
Si1–H11 1.69 1.47 -2.22
C2–H12 1.11 1.09 -0.25
C2–H13 0.90 1.08 11.20
C3–H14 1.42 1.10 -3.87
C3–H15 0.94 1.09 7.43
C4–H16 1.24 1.09 -2.65
C6–H17 1.20 1.08 -2.31
C7–H18 1.01 1.08 3.42
C7–H19 1.11 1.08 -0.84
C8–H20 1.15 1.08 -2.09
C8–H21 0.94 1.07 7.24

O=C(Cc1ccc(F)cc1)/N=C/c1ccncc1:

Energy above the relaxed shape: 2.17 eV

29
forces, positions
O -2.11 -0.69 1.17 2.00 0.51 -2.84
C 2.48 -0.66 -1.82 0.94 0.08 -2.34
C 4.20 -0.70 -0.43 0.57 -1.41 -2.32
C -3.67 0.26 -0.91 0.84 -1.96 -0.92
C -1.70 -1.65 4.66 2.10 -2.23 -0.54
C 1.66 1.63 -2.88 2.25 -2.76 0.83
C 1.95 -1.54 4.59 1.14 -2.87 1.57
F 0.30 0.62 -2.03 1.26 -3.32 2.93
C -1.70 0.42 -2.74 -0.12 -2.59 1.25
C 1.79 0.69 -0.82 -0.32 -2.19 -0.06
N -0.02 1.68 2.77 -0.04 0.87 -1.80
C -0.17 -1.68 -2.34 0.19 1.32 -0.58
C -1.83 0.37 -2.98 -0.76 2.09 0.19
C 1.26 -0.97 0.82 -1.97 2.53 -0.43
C 0.98 -1.92 -3.64 -2.83 3.31 0.39
N 3.71 -0.12 5.41 -2.62 3.63 1.58
C -3.96 4.04 2.59 -1.37 3.16 2.16
C 1.00 -0.05 1.84 -0.46 2.45 1.47
H -2.16 -0.39 -0.35 -0.39 -1.52 -2.69
H -1.38 1.48 1.18 1.29 -2.00 -3.04
H 2.32 0.36 -1.47 2.87 -2.07 -1.18
H -0.60 -0.49 0.30 3.28 -2.83 1.18
H -0.75 -0.18 1.01 -0.94 -2.76 1.87
H -0.18 0.08 -0.05 -1.30 -2.00 -0.45
H 0.34 0.08 0.06 1.09 1.01 -0.07
H 0.18 0.55 0.83 -2.21 2.18 -1.45
H -2.09 0.72 -1.15 -3.71 3.65 0.00
H -0.01 -1.67 -2.94 -1.25 3.63 3.27
H 0.14 -0.31 -0.70 0.43 2.21 2.05

Bond to hydrogen, length, relaxed length, force on H away from its neighbour:
C3–H19 1.03 1.09 2.17
C3–H20 1.18 1.09 -2.31
C5–H21 1.01 1.07 2.75
C6–H22 1.09 1.08 -0.44
C9–H23 1.04 1.08 1.22
C10–H24 1.07 1.08 0.20
C12–H25 1.08 1.09 0.29
C14–H26 1.10 1.08 -0.98
C15–H27 1.02 1.08 2.48
C17–H28 1.21 1.08 -3.34
C18–H29 1.09 1.09 -0.19

O=[N+]([O-])c1ccnc(C(F)F)n1:

Energy above the relaxed shape: 3.72 eV

15
forces, positions
O -1.73 -0.98 4.65 -1.23 -2.44 1.46
N 3.68 -1.33 -8.97 -1.02 -2.40 0.35
O -0.92 2.25 3.46 -0.99 -3.35 -0.60
C -4.16 1.10 14.44 -0.35 -1.13 -0.25
C 4.17 4.44 -10.60 -0.03 -0.95 -1.40
C -0.92 -5.06 2.30 0.51 0.47 -1.71
N 3.27 3.34 -9.48 0.64 1.30 -0.72
C -4.73 -5.43 9.93 0.30 1.05 0.40
C 0.90 0.05 -6.03 0.34 2.06 1.55
F 0.33 1.50 -0.03 -0.44 3.06 1.11
F 0.78 1.13 0.71 1.61 2.38 1.71
N 0.91 -0.02 -3.07 -0.27 -0.16 0.83
H -0.31 -0.15 -0.79 0.03 -1.76 -2.09
H 0.39 1.24 -1.25 1.03 0.46 -2.62
H -1.68 -2.08 4.74 -0.13 1.73 2.34

Bond to hydrogen, length, relaxed length, force on H away from its neighbour:
C5–H13 1.07 1.08 0.61
C6–H14 1.05 1.08 1.27
C9–H15 0.98 1.09 5.35

O/C=C/[C@@H]1C[C@H]1CCl:

Energy above the relaxed shape: 0.16 eV

17
forces, positions
O -0.01 0.00 0.01 -1.67 3.19 -0.65
C 0.02 0.00 -0.02 -0.72 2.23 -0.52
C -0.01 0.00 0.00 -0.74 1.22 0.35
C 0.07 -0.01 0.04 0.32 0.19 0.44
C 0.00 0.02 0.02 1.14 -0.20 -0.75
C 3.13 0.39 2.00 0.12 -1.16 -0.20
C 0.08 0.03 0.04 0.59 -2.38 0.52
Cl -0.01 -0.01 0.00 -0.57 -2.87 1.80
H 0.01 0.01 0.00 -2.37 3.02 -0.02
H 0.00 0.00 0.01 0.09 2.38 -1.21
H -0.01 0.00 0.00 -1.58 1.13 1.04
H 0.00 0.01 -0.02 0.84 0.14 1.39
H 0.01 0.00 0.00 2.18 -0.43 -0.59
H 0.00 -0.01 0.00 0.92 0.26 -1.70
H -3.25 -0.42 -2.07 -0.72 -1.27 -0.73
H -0.02 -0.02 -0.01 1.54 -2.19 1.02
H 0.00 0.00 -0.01 0.69 -3.23 -0.14

Bond to hydrogen, length, relaxed length, force on H away from its neighbour:
O1–H9 0.96 0.96 -0.01
C2–H10 1.07 1.07 -0.01
C3–H11 1.09 1.09 0.01
C4–H12 1.08 1.08 -0.02
C5–H13 1.08 1.08 0.01
C5–H14 1.08 1.08 0.00
C6–H15 1.00 1.08 3.88
C7–H16 1.09 1.09 -0.03
C7–H17 1.08 1.08 0.01

COC(=O)[C@@H]1C(=O)OC[C@H]1CC(=O)O:

Energy above the relaxed shape: 8.76 eV

24
forces, positions
C 1.02 3.75 -0.51 1.99 2.39 2.32
O 3.20 0.41 -2.56 0.70 1.69 2.08
C 2.19 -4.79 0.77 0.91 0.93 0.95
O -3.64 2.74 1.81 2.01 0.60 0.40
C 3.33 10.95 4.68 -0.31 -0.27 0.78
C -3.24 1.20 -17.44 -0.22 -1.21 1.99
O 4.23 2.80 18.24 -0.02 -1.05 3.01
O -2.82 -5.99 -4.61 -0.72 -2.22 1.44
C -1.62 1.15 -0.75 -1.00 -1.97 -0.07
C -13.74 -1.66 1.33 -0.12 -0.69 -0.52
C 4.14 -0.17 -0.83 -0.91 0.14 -1.53
C 2.33 -6.38 -3.47 -0.96 -0.59 -2.85
O -2.11 7.79 2.10 -0.62 -1.93 -3.11
O -0.16 2.43 5.65 -1.29 0.19 -3.90
H -1.31 -3.44 2.23 2.36 3.32 1.40
H -0.09 -0.75 -0.13 1.78 3.10 3.13
H -1.49 0.30 -0.82 2.89 1.77 2.61
H -0.30 -1.70 -0.43 -1.09 0.52 0.99
H 1.28 -1.16 1.62 -2.06 -1.56 -0.34
H 0.55 -1.07 0.38 -0.89 -2.83 -0.70
H 10.31 -3.30 -2.93 0.69 -1.04 -0.68
H -2.61 -0.52 -0.99 -0.04 0.95 -1.54
H 0.36 0.30 0.65 -1.93 0.46 -1.31
H 0.21 -2.88 -3.99 -1.27 -0.22 -4.69

Bond to hydrogen, length, relaxed length, force on H away from its neighbour:
C1–H15 1.36 1.08 -4.22
C1–H16 1.10 1.08 -0.56
C1–H17 1.13 1.09 -1.56
C5–H18 1.13 1.09 -1.06
C9–H19 1.17 1.09 -1.94
C9–H20 1.07 1.08 0.69
C10–H21 0.90 1.09 11.12
C11–H22 1.19 1.09 -2.26
C11–H23 1.09 1.10 -0.12
O14–H24 0.89 0.97 4.87

C#CCc1ccnc(C(C)(C)C)n1:

Energy above the relaxed shape: 0.38 eV

27
forces, positions
C 0.22 -0.21 -0.17 3.44 -1.75 -3.62
C -0.30 -0.10 -0.07 3.04 -1.00 -2.77
C -1.11 0.18 -0.78 2.48 -0.14 -1.75
C 1.49 0.72 0.05 1.13 -0.59 -1.19
C -0.76 -0.10 0.64 0.52 -1.75 -1.55
C 0.21 -1.57 -1.56 -0.68 -2.02 -0.88
N -0.79 0.75 1.36 -1.20 -1.21 -0.02
C -0.32 1.16 0.23 -0.52 -0.10 0.28
C -0.29 -0.42 1.05 -1.13 0.85 1.32
C 1.63 -2.28 -0.81 -0.39 2.19 1.45
C -0.24 -1.69 -2.05 -2.60 1.16 0.99
C 1.44 2.90 -0.15 -1.10 0.08 2.69
N -0.04 -0.56 -0.34 0.63 0.27 -0.27
H 0.04 -0.08 -0.15 3.84 -2.41 -4.34
H 0.46 0.23 1.00 3.20 -0.06 -0.97
H 0.12 -0.08 0.15 2.32 0.86 -2.17
H 0.28 -0.19 -0.37 0.92 -2.44 -2.26
H 0.35 0.62 0.24 -1.24 -2.95 -1.11
H -0.45 0.13 0.11 0.66 2.01 1.72
H -0.82 1.05 1.21 -0.85 2.80 2.15
H -0.15 0.58 -0.71 -0.35 2.66 0.49
H -0.03 -0.29 0.88 -2.66 1.67 -0.01
H 0.48 1.23 0.23 -3.16 0.18 0.88
H -0.22 0.38 0.54 -3.06 1.78 1.73
H 0.04 -0.27 -0.34 -1.54 0.72 3.47
H -0.95 -1.85 -0.13 -1.62 -0.81 2.62
H -0.32 -0.26 -0.04 -0.05 -0.07 2.97

Bond to hydrogen, length, relaxed length, force on H away from its neighbour:
C1–H14 1.06 1.06 0.17
C3–H15 1.06 1.09 1.06
C3–H16 1.10 1.09 -0.15
C5–H17 1.07 1.08 0.47
C6–H18 1.11 1.09 -0.75
C10–H19 1.10 1.10 -0.42
C10–H20 1.04 1.09 1.80
C10–H21 1.07 1.08 0.89
C11–H22 1.12 1.09 -0.91
C11–H23 1.13 1.09 -1.32
C11–H24 1.07 1.09 0.69
C12–H25 1.10 1.09 -0.41
C12–H26 1.03 1.10 2.08
C12–H27 1.10 1.09 -0.28

FC(F)[C@@H]1C[C@H]1/C=C/Br:

Energy above the relaxed shape: 0.34 eV

16
forces, positions
F 0.30 0.50 -1.21 2.62 -1.04 -0.15
C 0.94 -4.41 3.75 1.93 -0.67 0.93
F 0.27 1.29 -0.24 2.54 0.34 1.54
C -0.84 0.77 -0.75 0.51 -0.46 0.71
C 0.17 0.03 -0.05 -0.19 -1.17 -0.41
C -0.42 0.12 -0.11 0.14 0.29 -0.54
C 0.01 -0.02 -0.06 -0.90 1.34 -0.46
C -0.04 0.02 0.00 -2.18 1.12 -0.74
Br 0.00 0.00 0.00 -3.50 2.46 -0.58
H -0.53 1.69 -1.42 2.09 -1.58 1.69
H 0.14 -0.01 0.03 -0.07 -0.25 1.60
H -0.02 -0.01 0.00 0.39 -1.85 -1.01
H 0.01 0.01 0.04 -1.22 -1.46 -0.25
H 0.01 0.01 0.00 0.98 0.52 -1.18
H 0.00 0.02 0.00 -0.59 2.32 -0.14
H 0.00 -0.01 0.00 -2.57 0.17 -1.08

Bond to hydrogen, length, relaxed length, force on H away from its neighbour:
C2–H10 1.20 1.09 -2.26
C4–H11 1.08 1.08 -0.05
C5–H12 1.08 1.08 0.00
C5–H13 1.08 1.08 -0.01
C6–H14 1.08 1.08 0.01
C7–H15 1.08 1.08 0.02
C8–H16 1.08 1.08 0.01

C/C=C/C=N/C#N:

Energy above the relaxed shape: 1.15 eV

13
forces, positions
C -1.50 2.13 1.65 0.88 -1.49 -1.83
C -1.53 0.00 -3.05 0.71 -0.72 -0.47
C -0.46 -2.97 -4.90 -0.32 0.15 -0.24
C -0.88 2.56 4.93 -0.40 0.71 0.97
N -0.51 -0.42 -2.44 -1.40 1.46 1.31
C 0.90 -4.82 -7.95 -1.45 2.08 2.45
N -0.62 5.33 9.87 -1.49 2.58 3.42
H 0.12 -1.73 0.33 0.96 -2.52 -1.66
H 0.18 0.03 0.32 0.05 -1.30 -2.52
H 1.24 0.39 -0.76 1.77 -1.15 -2.25
H 0.43 -0.03 0.87 1.53 -0.84 0.20
H 2.27 -0.28 1.68 -1.22 0.29 -0.99
H 0.35 -0.18 -0.55 0.34 0.54 1.77

Bond to hydrogen, length, relaxed length, force on H away from its neighbour:
C1–H8 1.05 1.09 1.76
C1–H9 1.10 1.08 -0.33
C1–H10 1.04 1.08 1.49
C2–H11 1.07 1.07 0.88
C3–H12 1.18 1.08 -2.83
C4–H13 1.10 1.10 -0.14